Calculated reaction enthalpies from bond strengths (isolated molecules, 298.15 K, bond dissociation enthalpies in kJ/mol, ±2 kJ/mol)

CCC1C(=O)NC(=O)C1c1ccncc1 + OO -> Oc1ccncc1 + CCC1C(=O)NC(=O)C1O: ΔH -233.1 kJ/mol
  broken: C-C in CCC1C(=O)NC(=O)C1c1ccncc1 400.6, O-O in OO 209.5
  formed: C-O in Oc1ccncc1 470.1, C-O in CCC1C(=O)NC(=O)C1O 373.1

Nc1ccc(CC=S)cc1 + CCl -> C + Nc1ccc(C(Cl)C=S)cc1: ΔH -17.5 kJ/mol
  broken: H-C in Nc1ccc(CC=S)cc1 299.6, C-Cl in CCl 349.7
  formed: H-C in C 438.0, C-Cl in Nc1ccc(C(Cl)C=S)cc1 228.8

C=COCC=COC(F)(F)F + C -> CCC=COC(F)(F)F + C=CO: ΔH -25.2 kJ/mol
  broken: C-O in C=COCC=COC(F)(F)F 207.1, C-H in C 438.0
  formed: C-C in CCC=COC(F)(F)F 312.4, O-H in C=CO 357.9

O=[N+]([O-])c1ccc(C2CC2)[nH]1 + CCl -> C[N+](=O)[O-] + Clc1ccc(C2CC2)[nH]1: ΔH 14.4 kJ/mol
  broken: N-C in O=[N+]([O-])c1ccc(C2CC2)[nH]1 343.3, C-Cl in CCl 349.7
  formed: N-C in C[N+](=O)[O-] 253.2, C-Cl in Clc1ccc(C2CC2)[nH]1 425.4